Conformers, calculated (isolated molecules, atoms numbered as in the SMILES, hydrogens last, ±0.004 eV)

NC(=O)[C@@H]1N[C@H]1Br:

| conformer | shape | relative energy (eV) |
| --- | --- | --- |
| 1 | H8-N1-C2-O3 2°; N1-C2-C4-N5 -159° | 0.000 |
| 2 | H8-N1-C2-O3 168°; N1-C2-C4-N5 8° | 0.016 |
| 3 | H8-N1-C2-O3 -161°; N1-C2-C4-N5 29° | 0.277 |

COC(=O)c1cnc2nccnc2c1:

| conformer | shape | relative energy (eV) |
| --- | --- | --- |
| 1 | C1-O2-C3-O4 0°; O2-C3-C5-C6 -179° | 0.000 |
| 2 | C1-O2-C3-O4 0°; O2-C3-C5-C6 0° | 0.005 |

C1CC(O[C@@H]2CCC[C@@H]3CNCC[C@@H]32)C1:

| conformer | shape | relative energy (eV) |
| --- | --- | --- |
| 1 | C2-C3-O4-C5 169°; C3-O4-C5-C6 -169°; O4 on C5 equatorial; C10 on C9 equatorial; C13 on C14 axial; C8 on C9 axial; C5 on C14 equatorial | 0.000 |
| 2 | C2-C3-O4-C5 -96°; C3-O4-C5-C6 -163°; O4 on C5 equatorial; C10 on C9 equatorial; C13 on C14 axial; C8 on C9 axial; C5 on C14 equatorial | 0.006 |
| 3 | C2-C3-O4-C5 -92°; C3-O4-C5-C6 34°; O4 on C5 equatorial; C10 on C9 equatorial; C13 on C14 axial; C8 on C9 axial; C5 on C14 equatorial | 0.148 |
| 4 | C2-C3-O4-C5 95°; C3-O4-C5-C6 -64° | 0.289 |

NC[C@@H]1CCCCc2cc(C(F)(F)F)ncc2C1:

| conformer | shape | relative energy (eV) |
| --- | --- | --- |
| 1 | H19-N1-C2-C3 -72°; N1-C2-C3-C4 -63°; C9-C10-C11-F12 -1° | 0.000 |
| 2 | H19-N1-C2-C3 -165°; N1-C2-C3-C4 -63°; C9-C10-C11-F12 -121° | 0.011 |
| 3 | H19-N1-C2-C3 54°; N1-C2-C3-C4 -172°; C9-C10-C11-F12 6° | 0.013 |
| 4 | H19-N1-C2-C3 -67°; N1-C2-C3-C4 64°; C9-C10-C11-F12 119° | 0.075 |
| 5 | H19-N1-C2-C3 67°; N1-C2-C3-C4 -172°; C9-C10-C11-F12 -123° | 0.154 |

O=C1OCC[C@@H]1[N+](=O)[O-]:

| conformer | shape | relative energy (eV) |
| --- | --- | --- |
| 1 | C5-C6-N7-O8 128° | 0.000 |
| 2 | C5-C6-N7-O8 135° | 0.016 |

C#Cc1ccccc1C(C)C:

| conformer | shape | relative energy (eV) |
| --- | --- | --- |
| 1 | C7-C8-C9-C10 -62° | 0.000 |
| 2 | C7-C8-C9-C10 117° | 0.043 |